## Conformers, calculated (isolated molecules, atoms numbered as in the SMILES, hydrogens last, from a machine-learned potential, ±0.004 eV)

### NCNCF

conformer,shape,ΔE (eV)
1,H6-N1-C2-N3 -68°; N1-C2-N3-C4 -75°; C2-N3-C4-F5 64°,0.000
2,H6-N1-C2-N3 -69°; N1-C2-N3-C4 84°; C2-N3-C4-F5 -60°,0.014
3,H6-N1-C2-N3 -47°; N1-C2-N3-C4 168°; C2-N3-C4-F5 63°,0.040
4,H6-N1-C2-N3 -170°; N1-C2-N3-C4 -175°; C2-N3-C4-F5 -62°,0.041
5,H6-N1-C2-N3 -71°; N1-C2-N3-C4 -70°; C2-N3-C4-F5 -65°,0.051

### CC(C)(C)[C@H](Br)CCc1ccco1

conformer,shape,ΔE (eV)
1,C1-C2-C5-Br6 -55°; C2-C5-C7-C8 -166°; C5-C7-C8-C9 60°; C7-C8-C9-C10 -116°,0.000
2,C1-C2-C5-Br6 -172°; C2-C5-C7-C8 -168°; C5-C7-C8-C9 178°; C7-C8-C9-C10 115°,0.050
3,C1-C2-C5-Br6 -56°; C2-C5-C7-C8 -167°; C5-C7-C8-C9 63°; C7-C8-C9-C10 91°,0.059
4,C1-C2-C5-Br6 -56°; C2-C5-C7-C8 -168°; C5-C7-C8-C9 64°; C7-C8-C9-C10 95°,0.059
5,C1-C2-C5-Br6 -173°; C2-C5-C7-C8 -166°; C5-C7-C8-C9 -179°; C7-C8-C9-C10 5°,0.077

### COc1cc(/N=N\c2cc(/C=N/O)nc(NO)c2)nnc1Cl

conformer,shape,ΔE (eV)
1,C1-O2-C3-C4 0°; C4-C5-N6-N7 -131°; N6-N7-C8-C9 61°; C9-C10-C11-N12 -2°; C11-N12-O13-H29 -180°,0.000
2,C1-O2-C3-C4 -1°; C4-C5-N6-N7 132°; N6-N7-C8-C9 125°; C9-C10-C11-N12 1°; C11-N12-O13-H29 180°,0.009
3,C1-O2-C3-C4 2°; C4-C5-N6-N7 -100°; N6-N7-C8-C9 89°; C9-C10-C11-N12 -4°; C11-N12-O13-H29 -178°,0.026